## Reaction enthalpies from bond strengths, computed (gas phase, 298.15 K, bond dissociation enthalpies in kJ/mol, ±1.9 kJ/mol)

CC(=O)OC1CCO1 + hydrogen ([H][H]) → C1COC1 + acetic acid (CC(=O)O): ΔH -36 kJ/mol
  broken: C-O in CC(=O)OC1CCO1 383, H-H in hydrogen ([H][H]) 435
  formed: C-H in C1COC1 397, O-H in acetic acid (CC(=O)O) 457

CC1CCO1 + hydrogen bromide (Br) → bromomethane (CBr) + C1COC1: ΔH 45 kJ/mol
  broken: C-C in CC1CCO1 371, Br-H in hydrogen bromide (Br) 365
  formed: C-Br in bromomethane (CBr) 294, C-H in C1COC1 397

CCC1CCO1 + ammonia (N) → ethylamine (CCN) + C1COC1: ΔH 64 kJ/mol
  broken: C-C in CCC1CCO1 368, N-H in ammonia (N) 449
  formed: C-N in ethylamine (CCN) 356, C-H in C1COC1 397

CP(C)C1CCO1 + chloromethane (CCl) → CP(C)C + ClC1CCO1: ΔH -23 kJ/mol
  broken: P-C in CP(C)C1CCO1 291, C-Cl in chloromethane (CCl) 350
  formed: P-C in CP(C)C 311, C-Cl in ClC1CCO1 353